## Geometry and vibrations (calculated, isolated molecules, Å, at the energy minimum)

### O=C(CNO)Nc1ccncn1, C6H8N4O2

Harmonic vibrations (cm^-1): 50, 52, 90, 114, 151, 238, 246, 296, 355, 384, 401, 510, 552, 570, 602, 670, 708, 758, 794, 872, 875, 894, 963, 988, 1003, 1018, 1025, 1072, 1090, 1100, 1193, 1209, 1241, 1279, 1321, 1344, 1365, 1398, 1424, 1457, 1484, 1496, 1558, 1618, 1633, 1776, 3051, 3107, 3184, 3191, 3261, 3507, 3566, 3825
Zero-point energy: 97.1 kcal/mol
Entropy at 298.15 K (vibrations below 60 cm^-1 counted as 60): 432.7 J/(mol K)
Rotational constants (GHz): 2.134, 0.512, 0.436

20
C6H8N4O2
C -1.277 -1.499 -0.867
N -0.560 -2.314 -3.007
N 0.287 0.016 0.276
C 0.283 1.267 2.343
N 0.839 -0.841 -1.759
C -0.077 -0.794 -0.789
H 0.740 0.649 3.118
N 1.342 2.021 1.696
H 1.196 0.451 0.199
O -1.544 -0.101 1.648
H 1.044 3.083 0.144
O 0.716 3.136 1.045
H -0.470 1.906 2.805
H 1.916 2.449 2.413
H -2.008 -1.455 -0.079
C -0.441 0.331 1.389
C -1.458 -2.247 -2.017
H -2.366 -2.820 -2.155
C 0.545 -1.601 -2.811
H 1.292 -1.638 -3.592

### Sc1ccncc1OCc1snc2c1CCC2, C12H12N2OS2

Harmonic vibrations (cm^-1): 33, 43, 56, 102, 122, 150, 154, 200, 233, 246, 268, 280, 307, 384, 390, 431, 471, 495, 507, 531, 566, 601, 627, 640, 697, 708, 715, 761, 802, 810, 822, 843, 865, 887, 918, 919, 939, 987, 1000, 1010, 1037, 1058, 1080, 1101, 1127, 1155, 1201, 1214, 1223, 1240, 1246, 1269, 1297, 1309, 1310, 1319, 1344, 1388, 1413, 1438, 1481, 1488, 1489, 1500, 1511, 1512, 1590, 1619, 1628, 2714, 3036, 3046, 3055, 3056, 3109, 3117, 3125, 3129, 3164, 3178, 3196
Zero-point energy: 138.7 kcal/mol
Entropy at 298.15 K (vibrations below 60 cm^-1 counted as 60): 510.2 J/(mol K)
Rotational constants (GHz): 0.600, 0.352, 0.310

29
C12H12N2OS2
H -0.041 -0.368 -2.738
H 0.686 -0.682 2.273
S -1.193 2.490 0.782
S 2.116 2.240 -1.298
H 2.825 0.361 2.583
N -2.939 -1.543 -0.461
C 2.704 -0.212 1.667
H -2.564 0.442 2.232
H 1.526 -2.100 -0.281
C 2.395 0.645 0.476
H -3.475 -1.739 1.517
H -0.710 2.835 -0.417
H 0.332 1.243 -3.373
C -2.342 -0.752 -1.351
C -2.478 0.130 1.201
C 1.136 0.831 -1.426
N 2.869 1.814 0.110
C -1.845 0.952 0.267
C 1.417 0.035 -0.351
C 0.084 0.683 -2.475
C 1.001 -1.287 0.226
C 1.480 -1.155 1.693
O -1.173 1.224 -2.032
H -2.310 -1.102 -2.376
H 3.628 -0.767 1.492
H -0.067 -1.487 0.158
H 1.699 -2.118 2.147
C -2.991 -1.092 0.797
C -1.770 0.478 -1.045